Reaction energies (calculated, isolated molecules, 298.15 K, ±0.6 kcal/mol)

{"reaction": "CC(C)(CC=O)[N+](=O)[O-] + methylamine (CN) = CN=CCC(C)(C)[N+](=O)[O-] + water (O)", "heat_of_reaction_kcal_per_mol": -5.9, "gibbs_energy_of_reaction_kcal_per_mol": -5.0}
{"reaction": "CSCC(=O)Cl + water (O) = CSCC(=O)O + hydrogen chloride (Cl)", "heat_of_reaction_kcal_per_mol": -9.4, "gibbs_energy_of_reaction_kcal_per_mol": -8.6}